## Geometry and vibrations (computed, gas phase, Å, at the energy minimum)

### NCc1ccc(CN)[nH]1, C6H11N3

20
NCc1ccc(CN)[nH]1
N -0.499 1.249 -2.644
C 0.499 0.199 -2.425
C 0.279 -0.448 -1.101
C 0.410 -1.754 -0.691
C 0.162 -1.786 0.711
C -0.127 -0.501 1.106
C -0.542 0.059 2.423
N 0.078 1.371 2.628
N -0.049 0.297 -0.002
H -0.312 1.737 -3.509
H -1.419 0.837 -2.726
H 1.480 0.680 -2.450
H 0.506 -0.584 -3.189
H 0.672 -2.585 -1.324
H 0.179 -2.650 1.353
H -0.306 -0.678 3.196
H -1.623 0.210 2.443
H -0.262 1.791 3.482
H 1.080 1.267 2.724
H -0.208 1.290 -0.006

Frequencies (harmonic, cm-1): 57, 88, 137, 144, 248, 282, 293, 333, 436, 473, 591, 612, 665, 667, 736, 785, 836, 862, 865, 977, 991, 998, 1030, 1046, 1058, 1076, 1170, 1179, 1209, 1249, 1291, 1296, 1322, 1418, 1422, 1460, 1475, 1516, 1518, 1562, 1634, 1656, 1656, 3010, 3010, 3049, 3050, 3238, 3252, 3500, 3501, 3591, 3592, 3656
Zero-point energy: 109.8 kcal/mol
Entropy at 298.15 K (vibrations below 60 cm^-1 counted as 60): 389.5 J/(mol K)
Rotational constants (GHz): 2.854, 1.072, 0.825

### CO[C@H]1C=CCC[C@H]1N, C7H13NO

22
CO[C@H]1C=CCC[C@H]1N
C 0.574 0.769 2.621
O 0.856 0.345 1.307
C -0.200 -0.422 0.730
C -1.410 0.424 0.434
C -1.693 0.874 -0.790
C -0.849 0.587 -1.996
C 0.514 0.019 -1.612
C 0.355 -1.054 -0.538
N 1.563 -1.792 -0.199
H 0.314 -0.082 3.258
H 1.473 1.241 3.005
H -0.244 1.493 2.647
H -0.462 -1.221 1.433
H -2.071 0.668 1.257
H -2.588 1.467 -0.940
H -1.381 -0.126 -2.633
H -0.738 1.496 -2.591
H 1.156 0.810 -1.220
H 1.008 -0.406 -2.487
H -0.393 -1.776 -0.881
H 2.222 -1.159 0.235
H 1.996 -2.155 -1.038

Frequencies (harmonic, cm-1): 64, 110, 191, 208, 234, 282, 293, 326, 387, 460, 490, 514, 634, 730, 743, 818, 880, 899, 938, 985, 992, 1002, 1049, 1072, 1120, 1132, 1159, 1162, 1185, 1203, 1226, 1256, 1267, 1335, 1357, 1372, 1377, 1400, 1428, 1443, 1479, 1480, 1497, 1501, 1519, 1645, 1698, 2999, 3002, 3012, 3022, 3039, 3061, 3066, 3090, 3136, 3152, 3176, 3500, 3588
Zero-point energy: 123.5 kcal/mol
Entropy at 298.15 K (vibrations below 60 cm^-1 counted as 60): 389.1 J/(mol K)
Rotational constants (GHz): 2.151, 1.567, 1.056

### CC[C@H]1NC[C@H](C(=O)[C@H]([C@@H]2CCCN2)S(N)(=O)=O)c2scnc21, C14H22N4O3S2

45
CC[C@H]1NC[C@H](C(=O)[C@H]([C@@H]2CCCN2)S(N)(=O)=O)c2scnc21
C 3.812 -3.797 0.181
C 2.336 -3.425 0.164
C 2.052 -1.972 -0.245
N 0.619 -1.709 -0.450
C -0.133 -1.562 0.789
C 0.259 -0.233 1.449
C -0.298 0.935 0.651
O 0.400 1.705 0.029
C -1.807 1.130 0.708
C -2.486 1.381 -0.634
C -2.305 0.239 -1.649
C -2.553 0.926 -3.007
C -2.601 2.436 -2.670
N -2.032 2.594 -1.326
S -2.143 2.438 1.905
N -1.537 3.814 1.298
O -1.377 2.112 3.067
O -3.561 2.566 1.955
C 1.746 -0.198 1.515
S 2.684 0.854 2.491
C 4.107 0.182 1.798
N 3.915 -0.746 0.907
C 2.567 -0.965 0.741
H 4.276 -3.584 -0.783
H 3.932 -4.860 0.386
H 4.356 -3.233 0.934
H 1.813 -4.065 -0.553
H 1.892 -3.616 1.144
H 2.554 -1.784 -1.198
H 0.226 -2.465 -0.995
H 0.045 -2.364 1.516
H -1.196 -1.573 0.546
H -0.195 -0.176 2.443
H -2.278 0.266 1.182
H -3.551 1.514 -0.429
H -2.990 -0.587 -1.459
H -1.284 -0.145 -1.595
H -3.484 0.597 -3.464
H -1.748 0.705 -3.704
H -2.058 3.053 -3.380
H -3.634 2.784 -2.642
H -1.019 2.539 -1.391
H -1.879 3.953 0.347
H -0.525 3.811 1.329
H 5.083 0.526 2.101

Frequencies (harmonic, cm-1): 25, 30, 49, 60, 61, 80, 87, 105, 108, 116, 135, 138, 167, 208, 226, 231, 244, 261, 276, 296, 311, 335, 364, 377, 384, 429, 455, 482, 493, 512, 523, 537, 562, 611, 632, 648, 666, 688, 710, 741, 767, 785, 800, 810, 814, 825, 837, 861, 882, 893, 906, 915, 919, 929, 942, 1000, 1009, 1017, 1025, 1041, 1050, 1066, 1084, 1105, 1107, 1114, 1134, 1150, 1156, 1169, 1186, 1190, 1220, 1233, 1242, 1249, 1259, 1266, 1284, 1288, 1300, 1313, 1321, 1337, 1346, 1356, 1374, 1378, 1381, 1393, 1406, 1414, 1420, 1425, 1454, 1480, 1482, 1495, 1498, 1504, 1507, 1511, 1512, 1524, 1593, 1627, 1759, 2994, 3015, 3037, 3039, 3044, 3045, 3050, 3058, 3067, 3072, 3072, 3085, 3095, 3113, 3115, 3131, 3144, 3229, 3415, 3476, 3529, 3586
Zero-point energy: 233.6 kcal/mol
Entropy at 298.15 K (vibrations below 60 cm^-1 counted as 60): 655.2 J/(mol K)
Rotational constants (GHz): 0.364, 0.157, 0.128

### CC[C@H]1NC[C@@H](C(=O)[C@H]([C@H]2CCCN2)S(N)(=O)=O)c2scnc21, C14H22N4O3S2

45
CC[C@H]1NC[C@@H](C(=O)[C@H]([C@H]2CCCN2)S(N)(=O)=O)c2scnc21
C 2.594 2.911 -1.944
C 1.146 2.617 -1.580
C 0.553 1.479 -2.402
N 1.286 0.237 -2.167
C 0.638 -0.930 -2.756
C -0.582 -1.262 -1.898
C -0.077 -1.835 -0.565
O 0.804 -2.661 -0.556
C -0.711 -1.375 0.741
C 0.259 -1.435 1.914
C 1.403 -0.422 1.772
C 1.727 -0.064 3.218
C 0.333 -0.009 3.833
N -0.425 -1.100 3.190
S -2.142 -2.433 1.047
N -3.142 -1.547 1.979
O -1.693 -3.539 1.825
O -2.800 -2.630 -0.209
C -1.394 -0.005 -1.803
S -3.086 0.127 -1.499
C -2.967 1.830 -1.725
N -1.781 2.281 -2.007
C -0.885 1.238 -2.052
H 3.248 2.074 -1.702
H 2.963 3.777 -1.396
H 2.693 3.126 -3.009
H 0.529 3.501 -1.740
H 1.069 2.351 -0.524
H 0.585 1.771 -3.465
H 2.225 0.327 -2.528
H 1.329 -1.768 -2.733
H 0.315 -0.762 -3.792
H -1.167 -2.061 -2.359
H -1.113 -0.369 0.623
H 0.657 -2.448 1.956
H 1.053 0.467 1.239
H 2.238 -0.835 1.213
H 2.277 0.870 3.316
H 2.311 -0.860 3.684
H 0.318 -0.128 4.914
H -0.139 0.947 3.596
H -0.406 -1.919 3.780
H -3.592 -0.820 1.437
H -2.609 -1.176 2.765
H -3.837 2.460 -1.631

Frequencies (harmonic, cm-1): 19, 22, 39, 56, 60, 88, 97, 106, 114, 125, 135, 168, 179, 202, 245, 255, 265, 272, 292, 302, 326, 350, 358, 380, 390, 449, 457, 468, 483, 497, 505, 528, 563, 583, 592, 608, 673, 676, 712, 740, 754, 763, 793, 821, 823, 837, 848, 873, 881, 891, 898, 901, 906, 933, 937, 946, 969, 992, 1014, 1037, 1068, 1080, 1090, 1099, 1116, 1131, 1137, 1144, 1149, 1173, 1185, 1195, 1201, 1216, 1240, 1255, 1258, 1265, 1269, 1292, 1301, 1307, 1318, 1334, 1344, 1347, 1361, 1374, 1382, 1388, 1399, 1411, 1411, 1419, 1451, 1459, 1477, 1488, 1491, 1501, 1503, 1506, 1522, 1523, 1583, 1604, 1764, 2919, 2980, 3033, 3033, 3038, 3043, 3051, 3064, 3082, 3092, 3098, 3108, 3112, 3115, 3118, 3127, 3132, 3223, 3422, 3544, 3554, 3580
Zero-point energy: 233.3 kcal/mol
Entropy at 298.15 K (vibrations below 60 cm^-1 counted as 60): 647.4 J/(mol K)
Rotational constants (GHz): 0.298, 0.205, 0.163

### CC[C@H]1NC[C@@H](C(=O)[C@H]([C@@H]2CCCN2)S(N)(=O)=O)c2scnc21, C14H22N4O3S2

45
CC[C@H]1NC[C@@H](C(=O)[C@H]([C@@H]2CCCN2)S(N)(=O)=O)c2scnc21
C -3.041 -1.172 2.375
C -2.394 -0.029 1.607
C -1.123 0.485 2.276
N -0.121 -0.576 2.326
C 1.221 -0.089 2.588
C 1.758 0.829 1.462
C 2.129 -0.065 0.277
O 2.973 -0.918 0.405
C 1.389 0.085 -1.055
C 1.063 -1.294 -1.632
C 0.101 -1.248 -2.826
C -1.265 -1.517 -2.197
C -0.925 -2.551 -1.138
N 0.335 -2.041 -0.578
S 2.443 1.086 -2.107
N 1.361 1.970 -2.978
O 3.161 1.960 -1.229
O 3.124 0.250 -3.042
C 0.704 1.859 1.208
S 0.929 3.413 0.500
C -0.737 3.751 0.777
N -1.418 2.800 1.344
C -0.602 1.718 1.587
H -3.322 -0.846 3.377
H -2.359 -2.013 2.482
H -3.942 -1.517 1.870
H -2.138 -0.350 0.591
H -3.086 0.806 1.508
H -1.371 0.767 3.307
H -0.123 -1.079 1.440
H 1.213 0.473 3.523
H 1.899 -0.933 2.703
H 2.694 1.291 1.783
H 0.478 0.666 -0.910
H 2.002 -1.779 -1.890
H 0.352 -2.050 -3.520
H 0.147 -0.307 -3.368
H -1.655 -0.612 -1.725
H -2.004 -1.871 -2.913
H -0.806 -3.534 -1.604
H -1.680 -2.632 -0.356
H 0.914 -2.777 -0.200
H 1.642 1.996 -3.949
H 1.242 2.894 -2.584
H -1.164 4.699 0.486

Frequencies (harmonic, cm-1): 23, 44, 46, 56, 62, 82, 94, 107, 114, 135, 139, 166, 171, 191, 210, 228, 259, 268, 283, 295, 315, 334, 345, 358, 375, 402, 436, 455, 483, 496, 506, 548, 576, 581, 584, 619, 644, 658, 676, 728, 750, 774, 788, 820, 834, 843, 859, 866, 882, 893, 898, 901, 914, 926, 944, 951, 961, 977, 1020, 1036, 1051, 1088, 1089, 1100, 1110, 1118, 1122, 1142, 1152, 1175, 1182, 1191, 1208, 1220, 1230, 1240, 1252, 1270, 1275, 1285, 1302, 1306, 1322, 1328, 1333, 1345, 1354, 1378, 1382, 1387, 1394, 1396, 1409, 1416, 1439, 1454, 1491, 1493, 1494, 1501, 1504, 1515, 1532, 1554, 1573, 1585, 1766, 2986, 3001, 3022, 3040, 3047, 3052, 3063, 3065, 3079, 3089, 3094, 3105, 3111, 3118, 3120, 3128, 3134, 3222, 3422, 3516, 3558, 3630
Zero-point energy: 233.0 kcal/mol
Entropy at 298.15 K (vibrations below 60 cm^-1 counted as 60): 652.5 J/(mol K)
Rotational constants (GHz): 0.294, 0.232, 0.176